Tautomeric equilibria, calculated (isolated molecules, 298.15 K, machine-learned potential, ±0.016 eV)

tautomer A: tautomer B; ΔH (A to B) (eV); ΔG (A to B) (eV); B at equilibrium (%)
Oc1ccc(Br)cn1: O=c1ccc(Br)c[nH]1; 0.096; 0.088; 3
Oc1ccc(Br)nc1: O=C1C=CC(Br)=NC1; 0.701; 0.673; <1